## Reaction thermochemistry (computed, isolated molecules, 298.15 K, ±0.6 kcal/mol)

reaction: heat of reaction (kcal/mol)
C=C(COC(C)O)SC ⇌ C=COCC(=C)SC + O: 18.3
C=C(COC1CC=CCC1)SC ⇌ C=COCC(=C)SC + C=CC=C: 39.3
COC(O)CP(C)C ⇌ COC=CP(C)C + O: 14.0
COCC(Cl)P(C)C ⇌ COC=CP(C)C + Cl: 8.0
COC(Cl)CBBr + Cl ⇌ COCCBBr + ClCl: 34.3
CBBr + CCOC ⇌ COCCBBr + C: -1.1
CC#Cc1cnccc1Cl + Cl ⇌ CC#Cc1cccnc1 + ClCl: 28.8
CC#Cc1cnccc1[N+](=O)[O-] + O ⇌ CC#Cc1cccnc1 + O[N+](=O)[O-]: 24.6
NCC(=O)NCCCCCl ⇌ C=CCCNC(=O)CN + Cl: 14.6
CCCCNC(=O)CN ⇌ C=CCCNC(=O)CN + [H][H]: 29.6
O=C(O)c1cc(Cl)c[nH]1 + Cl ⇌ O=C(O)c1ccc[nH]1 + ClCl: 27.6
O=C(O)c1ccc([N+](=O)[O-])[nH]1 + O ⇌ O=C(O)c1ccc[nH]1 + O[N+](=O)[O-]: 29.2
Cc1cncc(Cl)c1N + Cl ⇌ Cc1cnccc1N + ClCl: 30.2
Cc1cnc(Cl)cc1N + Cl ⇌ Cc1cnccc1N + ClCl: 31.3
CC(C)CCC(Cl)CCl ⇌ CC(C)CC=CCCl + Cl: 14.9
CC(C)CC=CC(Cl)Cl + Cl ⇌ CC(C)CC=CCCl + ClCl: 26.9